# Computed deprotonation enthalpies of COC(=S)CS(C)(=O)=O (gas phase, 298.15 K, ±2 kJ/mol)

ion formed: atom; deprotonation enthalpy (kJ/mol)
COC(=S)[CH-]S(C)(=O)=O: C; 1394.8
[CH2-]S(=O)(=O)CC(=S)OC: C; 1506.5